## Geometry, computed (isolated molecules, Å, at the energy minimum)

18
C4H7NO5S
H -2.2443 -1.5741 1.6370
H -1.6147 0.5272 0.0107
O 1.5915 0.7135 -2.5957
O 1.2367 -0.8574 1.6035
H -0.6718 -0.8269 -0.6380
O -1.2925 1.8682 -1.9233
C 0.4063 1.0655 -0.5424
H -1.0476 -2.2868 2.7502
N -0.2506 2.1444 -1.3527
O 0.3279 3.2125 -1.3879
C -1.2007 -1.8574 1.7639
H -0.8812 -2.5536 0.9916
O 2.1654 -0.5533 -0.8631
H 0.9191 1.5888 0.2646
C -0.6275 0.0695 -0.0207
H 1.9121 -0.6884 0.0822
C 1.4560 0.3985 -1.4501
S -0.1841 -0.3903 1.6701
SMILES: C[S@@](=O)C[C@@H](C(=O)O)[N+](=O)[O-]

18
C4H7NO5S
N 0.2096 -1.7380 1.2176
C 0.5237 -0.6172 0.2719
H -0.3365 -0.9216 -1.7044
O 0.4833 1.9490 -1.0964
H 1.7613 0.8391 -1.1184
C -0.5878 -0.4421 -0.7603
H 0.6477 0.2620 0.9010
C -1.6735 1.7684 0.3971
O 2.4235 -1.9884 -0.2438
C 1.8777 -0.9339 -0.3837
H -1.5252 -0.8673 -0.4074
O 0.7206 -1.6633 2.3192
O -0.5114 -2.6360 0.8175
S -0.8701 1.3067 -1.1347
O 2.3573 0.0528 -1.1267
H -2.6454 1.2807 0.4437
H -1.0558 1.5020 1.2519
H -1.7990 2.8472 0.3558
SMILES: C[S@@](=O)C[C@H](C(=O)O)[N+](=O)[O-]

27
C11H11NO3S
C 1.7104 -0.9097 -1.6647
C 1.3609 0.5320 0.8926
H 2.1458 1.5607 2.6076
H 3.0888 -2.1622 -1.7890
H -0.8181 -1.4252 3.4134
O -2.6664 -0.8167 -1.2076
H -0.4970 0.1685 -2.8359
O 2.2024 -2.1320 -1.4065
N 0.8620 0.6056 5.6915
H -0.2177 -1.6501 -1.1777
H -2.6638 0.9914 -3.3258
H 0.1085 1.3548 -1.6526
C -0.3022 -1.1521 1.3458
C -0.3986 0.3974 -1.7741
C 0.7777 0.3759 4.5596
H -2.1723 2.4805 -2.4465
C -0.2094 -0.8839 2.7042
C 0.6755 0.0950 3.1563
H -3.7691 1.7471 -2.1457
O 2.3131 -0.0726 -2.2853
C -2.7300 1.5468 -2.3924
C 0.3414 -0.7231 -1.0511
H 1.9737 1.0803 0.1884
S -2.0616 0.5330 -1.0723
C 1.4629 0.8052 2.2478
H -0.9990 -1.8970 0.9869
C 0.4817 -0.4497 0.4330
SMILES: C[S@@](=O)C[C@@H](C(=O)O)c1ccc(C#N)cc1

26
C10H11ClO3S
C 2.5828 1.6303 -0.1121
C 2.5426 1.7641 -1.4924
C -0.0387 -1.0708 0.4347
H -2.1352 -1.3262 0.9150
C 0.8897 -0.0893 -0.2517
C 1.6878 0.9886 -2.2650
H -3.6749 1.8528 1.9958
H 1.1873 -3.9066 -0.3514
H -1.8420 -0.4412 -0.6036
O 1.1702 -3.0820 0.1509
C -1.4897 -0.6027 0.4155
H -3.8282 0.9733 0.4525
C 0.0658 -2.4215 -0.2346
H 1.7649 0.5987 1.5800
S -1.6032 0.9631 1.3150
C 0.8618 0.0651 -1.6376
H 1.6730 1.1087 -3.3379
C -3.3925 0.9564 1.4504
H -3.6984 0.0681 1.9999
O -1.0626 0.6910 2.6715
H 0.1957 -0.5448 -2.2355
H 0.2808 -1.1796 1.4712
H 3.2518 2.2464 0.4697
O -0.7161 -2.8609 -1.0381
C 1.7533 0.6998 0.5032
Cl 3.5742 2.9193 -2.2650
SMILES: C[S@@](=O)C[C@@H](C(=O)O)c1ccc(Cl)cc1

26
C10H11ClO3S
C -0.8270 1.7173 1.1766
C 0.3941 3.6579 0.4848
O -2.6304 -0.2741 -1.5322
H 1.1467 -1.2797 -0.8114
H 0.8822 1.1172 -1.6833
H 1.3967 -4.8311 0.6556
Cl 0.8529 5.3075 0.7353
H -1.4935 -0.7061 0.6063
C 0.8850 2.9738 -0.6198
H -2.9215 -0.3550 -2.4497
O -0.7142 -0.9282 -2.4930
H 1.5451 3.4735 -1.3128
H 0.9928 -1.1279 0.9695
C -0.4600 3.0416 1.3879
C 0.5117 1.6509 -0.8174
H 1.9483 -3.2955 1.3766
S -0.0933 -3.0729 0.1775
C 1.5321 -3.7662 0.4877
C 0.4709 -1.3583 0.0400
H -0.8329 3.5915 2.2389
C -1.3280 -0.5957 -1.5118
O -0.8491 -3.1413 1.4529
C -0.7328 -0.4397 -0.1282
C -0.3461 1.0113 0.0777
H -1.4955 1.2313 1.8745
H 2.1658 -3.6020 -0.3822
SMILES: C[S@@](=O)C[C@H](C(=O)O)c1ccc(Cl)cc1

28
C10H13NO3S
C 2.0653 -1.7548 -0.2812
H 0.3225 1.3823 -1.6862
H -2.6700 1.1003 0.9642
C -2.1345 0.1448 -1.5188
H -2.6732 1.6202 3.2738
S -0.8201 0.4701 2.3254
H 2.5548 -2.6314 0.1229
N 4.1725 -1.0170 -1.2281
C -1.6082 0.9433 0.7681
O -1.4487 -0.8154 2.7249
O -2.4178 -0.9618 -2.2278
C 2.8024 -0.8384 -1.0324
H 4.4770 -1.9746 -1.1745
H 2.7157 1.0193 -2.1081
H 4.5376 -0.5616 -2.0476
H -1.1580 1.8742 0.4229
C 2.1558 0.2955 -1.5300
H -2.8413 -0.6628 -3.0426
H -1.3040 2.7311 2.9242
C 0.0655 -0.4203 -0.5432
C 0.7137 -1.5468 -0.0438
O -2.4210 1.2530 -1.8949
H 0.1582 -2.2598 0.5511
C -1.3995 -0.1810 -0.2410
H -1.8215 -1.0996 0.1671
H -1.2349 1.6367 4.3298
C -1.5941 1.7554 3.3111
C 0.8060 0.4993 -1.2856
SMILES: C[S@@](=O)C[C@@H](C(=O)O)c1ccc(N)cc1